Bond lengths and angles of O=C(/C=C/Oc1ccccc1)CCCO, calculated (gas phase, atoms numbered as in the SMILES, hydrogens last)

bond     length (Å)
O1=C2    1.222
C2-C3    1.471
C3=C4    1.337
C4-O5    1.347
O5-C6    1.383
C6:C7    1.388
C7:C8    1.388
C8:C9    1.392
C9:C10   1.389
C10:C11  1.392
C2-C12   1.514
C12-C13  1.522
C13-C14  1.520
C14-O15  1.415
C11:C6   1.388

angle       value (degrees)
O1-C2-C3    122.2
O1-C2-C12   122.2
C3-C2-C12   115.6
C2-C3-C4    119.2
C3-C4-O5    121.7
C4-O5-C6    117.4
O5-C6-C7    116.5
O5-C6-C11   122.1
C7-C6-C11   121.4
C6-C7-C8    119.1
C7-C8-C9    120.4
C8-C9-C10   119.7
C9-C10-C11  120.5
C10-C11-C6  118.8